**Bond dissociation enthalpy by substituent (calculated, gas phase, 298.15 K, ±0.5 kcal/mol)**

| substituent | molecule | product | bond dissociation enthalpy (kcal/mol) |
| --- | --- | --- | --- |
| aminomethyl | NCCC(=O)Nc1cccc(C(N)=O)c1 | NCCC(=O)Nc1[c]c(C(N)=O)ccc1 + [H] | 109.8 |
| tert-butyl | CC(C)(C)CC(=O)Nc1cccc(C(N)=O)c1 | CC(C)(C)CC(=O)Nc1[c]c(C(N)=O)ccc1 + [H] | 110.1 |
| isopropyl | CC(C)CC(=O)Nc1cccc(C(N)=O)c1 | CC(C)CC(=O)Nc1[c]c(C(N)=O)ccc1 + [H] | 110.1 |
| ethyl | CCCC(=O)Nc1cccc(C(N)=O)c1 | CCCC(=O)Nc1[c]c(C(N)=O)ccc1 + [H] | 110.2 |
| hydroxy | NC(=O)c1cccc(NC(=O)CO)c1 | NC(=O)c1[c]c(NC(=O)CO)ccc1 + [H] | 110.2 |
| cyclopropyl | NC(=O)c1cccc(NC(=O)CC2CC2)c1 | NC(=O)c1[c]c(NC(=O)CC2CC2)ccc1 + [H] | 110.2 |
| H | CC(=O)Nc1cccc(C(N)=O)c1 | CC(=O)Nc1[c]c(C(N)=O)ccc1 + [H] | 110.2 |
| methyl | CCC(=O)Nc1cccc(C(N)=O)c1 | CCC(=O)Nc1[c]c(C(N)=O)ccc1 + [H] | 110.2 |
| formyl | NC(=O)c1cccc(NC(=O)CC=O)c1 | NC(=O)c1[c]c(NC(=O)CC=O)ccc1 + [H] | 110.3 |
| carboxy | NC(=O)c1cccc(NC(=O)CC(=O)O)c1 | NC(=O)c1[c]c(NC(=O)CC(=O)O)ccc1 + [H] | 110.3 |
| acetyl | CC(=O)CC(=O)Nc1cccc(C(N)=O)c1 | CC(=O)CC(=O)Nc1[c]c(C(N)=O)ccc1 + [H] | 110.3 |
| vinyl | C=CCC(=O)Nc1cccc(C(N)=O)c1 | C=CCC(=O)Nc1[c]c(C(N)=O)ccc1 + [H] | 110.3 |
| acetamido | CC(=O)NCC(=O)Nc1cccc(C(N)=O)c1 | CC(=O)NCC(=O)Nc1[c]c(C(N)=O)ccc1 + [H] | 110.3 |
| methoxycarbonyl | COC(=O)CC(=O)Nc1cccc(C(N)=O)c1 | COC(=O)CC(=O)Nc1[c]c(C(N)=O)ccc1 + [H] | 110.3 |
| acetoxy | CC(=O)OCC(=O)Nc1cccc(C(N)=O)c1 | CC(=O)OCC(=O)Nc1[c]c(C(N)=O)ccc1 + [H] | 110.4 |
| ethynyl | C#CCC(=O)Nc1cccc(C(N)=O)c1 | C#CCC(=O)Nc1[c]c(C(N)=O)ccc1 + [H] | 110.4 |
| mercapto | NC(=O)c1cccc(NC(=O)CS)c1 | NC(=O)c1[c]c(NC(=O)CS)ccc1 + [H] | 110.4 |
| methylthio | CSCC(=O)Nc1cccc(C(N)=O)c1 | CSCC(=O)Nc1[c]c(C(N)=O)ccc1 + [H] | 110.4 |
| methoxy | COCC(=O)Nc1cccc(C(N)=O)c1 | COCC(=O)Nc1[c]c(C(N)=O)ccc1 + [H] | 110.4 |
| amino | NCC(=O)Nc1cccc(C(N)=O)c1 | NCC(=O)Nc1[c]c(C(N)=O)ccc1 + [H] | 110.4 |
| methylsulfonyl | CS(=O)(=O)CC(=O)Nc1cccc(C(N)=O)c1 | CS(=O)(=O)CC(=O)Nc1[c]c(C(N)=O)ccc1 + [H] | 110.4 |
| bromo | NC(=O)c1cccc(NC(=O)CBr)c1 | NC(=O)c1[c]c(NC(=O)CBr)ccc1 + [H] | 110.5 |
| dimethylamino | CN(C)CC(=O)Nc1cccc(C(N)=O)c1 | CN(C)CC(=O)Nc1[c]c(C(N)=O)ccc1 + [H] | 110.5 |
| hydroxymethyl | NC(=O)c1cccc(NC(=O)CCO)c1 | NC(=O)c1[c]c(NC(=O)CCO)ccc1 + [H] | 110.5 |
| chloro | NC(=O)c1cccc(NC(=O)CCl)c1 | NC(=O)c1[c]c(NC(=O)CCl)ccc1 + [H] | 110.5 |
| trifluoromethyl | NC(=O)c1cccc(NC(=O)CC(F)(F)F)c1 | NC(=O)c1[c]c(NC(=O)CC(F)(F)F)ccc1 + [H] | 110.5 |
| cyano | N#CCC(=O)Nc1cccc(C(N)=O)c1 | N#CCC(=O)Nc1[c]c(C(N)=O)ccc1 + [H] | 110.6 |
| fluoro | NC(=O)c1cccc(NC(=O)CF)c1 | NC(=O)c1[c]c(NC(=O)CF)ccc1 + [H] | 110.6 |
| nitro | NC(=O)c1cccc(NC(=O)C[N+](=O)[O-])c1 | NC(=O)c1[c]c(NC(=O)C[N+](=O)[O-])ccc1 + [H] | 110.7 |
| carbamoyl | NC(=O)CC(=O)Nc1cccc(C(N)=O)c1 | NC(=O)CC(=O)Nc1[c]c(C(N)=O)ccc1 + [H] | 111.7 |

| substituent | molecule | product | bond dissociation enthalpy (kcal/mol) |
| --- | --- | --- | --- |
| dimethylamino | CC(CC(=O)O)OC(=O)CN(C)C | CC([O])CC(=O)O + CN(C)C[C]=O | 98.9 |
| bromo | CC(CC(=O)O)OC(=O)CBr | CC([O])CC(=O)O + O=[C]CBr | 99.4 |
| mercapto | CC(CC(=O)O)OC(=O)CS | CC([O])CC(=O)O + O=[C]CS | 100.6 |
| cyclopropyl | CC(CC(=O)O)OC(=O)CC1CC1 | CC([O])CC(=O)O + O=[C]CC1CC1 | 101.0 |
| H | CC(=O)OC(C)CC(=O)O | C[C]=O + CC([O])CC(=O)O | 101.0 |
| methylsulfonyl | CC(CC(=O)O)OC(=O)CS(C)(=O)=O | CC([O])CC(=O)O + CS(=O)(=O)C[C]=O | 103.9 |

| substituent | molecule | product | bond dissociation enthalpy (kcal/mol) |
| --- | --- | --- | --- |
| hydroxy | O=C(O)CCC(=O)CCO | [CH2]CC(=O)O + O=[C]CCO | 85.5 |
| carboxy | O=C(CCO)CCC(=O)C(=O)O | O=[C]CCO + [CH2]CC(=O)C(=O)O | 86.1 |
| H | O=CCCC(=O)CCO | [CH2]CC=O + O=[C]CCO | 86.3 |
| methoxycarbonyl | COC(=O)C(=O)CCC(=O)CCO | [CH2]CC(=O)C(=O)OC + O=[C]CCO | 86.3 |
| propargyl | C#CCC(=O)CCC(=O)CCO | C#CCC(=O)C[CH2] + O=[C]CCO | 87.2 |
| methyl | CC(=O)CCC(=O)CCO | [CH2]CC(C)=O + O=[C]CCO | 88.1 |